Vibrations (computed, isolated molecules, harmonic)

**O=C(O)[C@H](NC1CC1)c1ccco1, C9H11NO3**

Harmonic vibrations (cm^-1): 35, 43, 59, 107, 115, 137, 217, 261, 333, 341, 371, 467, 568, 607, 615, 665, 685, 750, 771, 789, 826, 835, 846, 871, 877, 889, 898, 917, 951, 982, 1034, 1048, 1057, 1084, 1102, 1126, 1142, 1168, 1195, 1202, 1232, 1244, 1252, 1263, 1308, 1337, 1406, 1420, 1433, 1469, 1489, 1521, 1547, 1640, 1847, 3024, 3113, 3155, 3161, 3244, 3256, 3263, 3274, 3296, 3510, 3542
Zero-point energy: 121.8 kcal/mol
Entropy at 298.15 K (vibrations below 60 cm^-1 counted as 60): 454.1 J/(mol K)
Rotational constants (GHz): 1.354, 0.560, 0.430

**O=C(O)[C@H](N[C@@H]1CO1)Oc1ccccc1, C10H11NO4**

Harmonic vibrations (cm^-1): 16, 47, 52, 66, 78, 126, 155, 203, 242, 283, 335, 362, 419, 463, 480, 515, 544, 592, 623, 641, 649, 704, 765, 774, 782, 836, 841, 863, 895, 909, 919, 982, 1000, 1012, 1024, 1032, 1050, 1078, 1108, 1135, 1165, 1171, 1185, 1201, 1211, 1231, 1262, 1307, 1326, 1345, 1362, 1370, 1401, 1430, 1492, 1512, 1533, 1535, 1638, 1652, 1829, 3088, 3119, 3134, 3186, 3193, 3205, 3212, 3218, 3220, 3540, 3771
Zero-point energy: 128.2 kcal/mol
Entropy at 298.15 K (vibrations below 60 cm^-1 counted as 60): 491.9 J/(mol K)
Rotational constants (GHz): 0.914, 0.373, 0.310

**O=C(O)[C@H](N[C@H]1CO1)c1cccs1, C8H9NO3S**

Harmonic vibrations (cm^-1): 29, 46, 55, 72, 94, 142, 167, 263, 331, 337, 399, 484, 492, 540, 564, 598, 632, 646, 682, 714, 753, 760, 779, 819, 843, 868, 878, 917, 948, 986, 1062, 1097, 1099, 1127, 1155, 1169, 1185, 1217, 1234, 1250, 1305, 1319, 1325, 1380, 1402, 1421, 1480, 1516, 1553, 1585, 1814, 2974, 3108, 3166, 3202, 3210, 3226, 3253, 3547, 3772
Zero-point energy: 104.3 kcal/mol
Entropy at 298.15 K (vibrations below 60 cm^-1 counted as 60): 466.8 J/(mol K)
Rotational constants (GHz): 0.899, 0.569, 0.426

**O=C(O)[C@H](N[C@@H]1CO1)c1cccs1, C8H9NO3S**

Harmonic vibrations (cm^-1): 28, 55, 80, 102, 129, 187, 220, 237, 303, 325, 401, 482, 507, 522, 576, 606, 658, 687, 715, 718, 738, 765, 824, 844, 861, 866, 890, 903, 924, 971, 1067, 1083, 1099, 1103, 1147, 1156, 1175, 1236, 1268, 1280, 1318, 1324, 1358, 1389, 1398, 1406, 1480, 1523, 1556, 1583, 1824, 3077, 3115, 3198, 3210, 3214, 3229, 3255, 3482, 3574
Zero-point energy: 104.7 kcal/mol
Entropy at 298.15 K (vibrations below 60 cm^-1 counted as 60): 454.4 J/(mol K)
Rotational constants (GHz): 0.971, 0.601, 0.471

**O=C(O)[C@H](NCCO)C1CC1, C7H13NO3**

Harmonic vibrations (cm^-1): 44, 50, 64, 81, 125, 142, 165, 263, 272, 310, 381, 408, 475, 507, 568, 607, 643, 747, 781, 786, 831, 878, 896, 917, 934, 966, 987, 1057, 1064, 1080, 1103, 1133, 1137, 1177, 1184, 1201, 1203, 1225, 1253, 1271, 1298, 1338, 1365, 1378, 1398, 1433, 1449, 1478, 1497, 1506, 1520, 1527, 1818, 2984, 2991, 3072, 3077, 3104, 3147, 3152, 3162, 3234, 3247, 3505, 3768, 3772
Zero-point energy: 128.9 kcal/mol
Entropy at 298.15 K (vibrations below 60 cm^-1 counted as 60): 456.3 J/(mol K)
Rotational constants (GHz): 1.395, 0.717, 0.530

**O=C(O)[C@H](NCCO)c1ccccc1, C10H13NO3**

Harmonic vibrations (cm^-1): 28, 47, 59, 62, 89, 124, 154, 227, 253, 283, 302, 334, 409, 459, 489, 505, 553, 591, 624, 634, 677, 710, 737, 774, 780, 861, 881, 904, 922, 938, 952, 991, 1009, 1019, 1051, 1061, 1101, 1104, 1144, 1156, 1174, 1193, 1203, 1217, 1240, 1272, 1284, 1318, 1343, 1368, 1377, 1393, 1407, 1448, 1490, 1501, 1507, 1526, 1534, 1635, 1653, 1809, 2991, 3007, 3075, 3082, 3104, 3173, 3178, 3189, 3199, 3209, 3502, 3762, 3768
Zero-point energy: 140.3 kcal/mol
Entropy at 298.15 K (vibrations below 60 cm^-1 counted as 60): 488.8 J/(mol K)
Rotational constants (GHz): 0.918, 0.442, 0.352